Electron affinities of radicals, calculated (gas phase, 298.15 K, from a machine-learned potential, ±1.8 kJ/mol)

{"radical": "CC(=O)[C]1CC1", "anion": "CC(=O)[C-]1CC1", "electron_affinity_kj_per_mol": 160.9}
{"radical": "[CH2]C(=O)C1CC1", "anion": "[CH2-]C(=O)C1CC1", "electron_affinity_kj_per_mol": 176.2}